**Tautomers, computed (gas phase, 298.15 K, ±0.7 kcal/mol)**

tautomer A: tautomer B | ΔH (A to B) (kcal/mol) | ΔG (A to B) (kcal/mol) | B at equilibrium (%)
NCNS(=O)(=O)c1cccc(S)c1: NCNS(=O)(=O)C1=CC=CC(=S)C1 | 24.2 | 24.2 | <1
NCc1cccc(S(=O)(=O)NCC(=O)O)c1: NCc1cccc(S(=O)(=O)NC=C(O)O)c1 | 21.7 | 20.0 | <1
NCc1cccc(S(=O)(=O)NCC(N)=O)c1: NCc1cccc(S(=O)(=O)NC=C(N)O)c1 | 24.5 | 23.5 | <1
NCc1cccc(S(=O)(=O)NCC(N)=O)c1: N=C(O)CNS(=O)(=O)c1cccc(CN)c1 | 14.2 | 13.5 | <1
Nc1cccc(S(=O)(=O)NCC=O)c1: Nc1cccc(S(=O)(=O)NC=CO)c1 | 3.9 | 4.4 | <1
Nc1cccc(S(=O)(=O)NC[N+](=O)[O-])c1: Nc1cccc(S(=O)(=O)NC=[N+]([O-])O)c1 | 12.2 | 11.7 | <1
O=C(O)CNS(=O)(=O)c1cccc(Br)c1: O=S(=O)(NC=C(O)O)c1cccc(Br)c1 | 19.6 | 19.9 | <1